Calculated geometry and vibrations (isolated molecules, Å, at the energy minimum):

**O=C(COC(F)(F)F)NCOc1ccccc1, C10H10F3NO3**

Vibrational wavenumbers, cm⁻¹: 11, 19, 41, 56, 93, 103, 111, 152, 203, 224, 238, 336, 354, 394, 422, 439, 483, 507, 522, 543, 598, 623, 625, 637, 643, 656, 707, 713, 767, 794, 849, 908, 919, 925, 986, 1001, 1015, 1033, 1045, 1080, 1100, 1105, 1111, 1161, 1171, 1204, 1208, 1242, 1263, 1278, 1297, 1311, 1321, 1348, 1367, 1408, 1432, 1493, 1496, 1527, 1536, 1580, 1641, 1652, 1760, 3082, 3090, 3146, 3148, 3185, 3192, 3204, 3210, 3214, 3631
Zero-point energy: 525.7 kJ/mol
Entropy at 298.15 K (vibrations below 60 cm^-1 counted as 60): 524.1 J/(mol K)
Rotational constants (GHz): 0.761, 0.223, 0.208

27
O=C(COC(F)(F)F)NCOc1ccccc1 C10H10F3NO3
C -1.729 -1.235 1.785
C 3.298 1.863 -0.399
O -1.789 -2.410 0.967
C -1.390 -3.542 1.568
F -0.103 -3.502 1.919
C 1.975 0.977 -2.209
C -1.551 0.885 -1.363
H -1.563 -1.137 -0.742
H 4.103 1.153 -2.261
C 0.889 1.729 -0.185
C -1.760 0.008 0.920
H 2.194 2.486 1.329
O -0.351 0.838 -2.095
H 0.006 1.894 0.416
F -1.562 -4.539 0.722
H 4.260 2.125 0.016
N -1.639 -0.191 -0.410
H -2.576 -1.207 2.466
C 0.817 1.187 -1.462
H -0.801 -1.216 2.355
H -1.677 1.819 -0.819
O -1.868 1.094 1.459
C 2.139 2.064 0.335
H -2.329 0.782 -2.113
H 1.885 0.554 -3.199
C 3.208 1.316 -1.677
F -2.086 -3.796 2.678

**O=C(COS(=O)(=O)O)NCCc1ccccc1, C10H13NO5S**

Vibrational wavenumbers, cm⁻¹: 28, 44, 50, 66, 78, 113, 119, 186, 225, 264, 270, 294, 348, 401, 411, 413, 432, 479, 506, 517, 558, 566, 569, 590, 629, 651, 679, 714, 759, 768, 779, 817, 832, 860, 913, 929, 932, 961, 989, 1009, 1020, 1023, 1047, 1050, 1086, 1112, 1126, 1178, 1200, 1229, 1232, 1235, 1274, 1308, 1334, 1343, 1360, 1372, 1375, 1400, 1454, 1462, 1473, 1486, 1490, 1506, 1523, 1534, 1632, 1653, 1713, 3043, 3067, 3076, 3093, 3127, 3146, 3147, 3164, 3172, 3193, 3204, 3216, 3591
Zero-point energy: 617.4 kJ/mol
Entropy at 298.15 K (vibrations below 60 cm^-1 counted as 60): 524.7 J/(mol K)
Rotational constants (GHz): 0.677, 0.339, 0.268

30
O=C(COS(=O)(=O)O)NCCc1ccccc1 C10H13NO5S
S -0.663 -2.827 1.942
H 3.543 0.865 0.990
H -1.007 2.211 0.635
O -0.529 -3.464 3.191
C -1.849 -0.316 0.150
O 0.438 -2.708 1.049
C 0.890 0.027 -1.682
H -0.974 0.607 1.906
H 0.132 -0.410 0.957
C 0.886 1.287 -1.084
H -0.589 2.142 -2.386
C -0.212 2.271 -1.370
C -0.888 -0.310 1.329
O -1.193 -1.351 2.247
C 1.856 1.580 -0.126
C 2.778 -0.635 -0.342
O -2.433 -1.344 -0.194
H -2.193 -2.760 0.564
N -2.055 0.833 -0.517
H -2.113 2.894 -0.541
O -1.883 -3.444 1.223
H 3.492 -1.387 -0.038
H 0.144 -0.212 -2.430
H 0.160 3.293 -1.286
H 1.870 2.558 0.339
C 2.800 0.627 0.242
H 1.798 -1.914 -1.757
C -1.374 2.108 -0.383
C 1.827 -0.932 -1.311
H -2.658 0.713 -1.317

**O=C(CO[N+](=O)[O-])NCBr, C3H5BrN2O4**

Vibrational wavenumbers, cm⁻¹: 23, 34, 59, 88, 126, 149, 250, 286, 338, 418, 539, 604, 614, 648, 657, 741, 768, 844, 874, 1002, 1031, 1074, 1146, 1252, 1256, 1272, 1310, 1321, 1385, 1477, 1493, 1565, 1722, 1776, 3092, 3136, 3152, 3218, 3633
Zero-point energy: 265.4 kJ/mol
Entropy at 298.15 K (vibrations below 60 cm^-1 counted as 60): 440.7 J/(mol K)
Rotational constants (GHz): 2.042, 0.336, 0.306

15
O=C(CO[N+](=O)[O-])NCBr C3H5BrN2O4
C -1.595 1.907 -0.671
Br -1.900 1.768 -2.609
O 3.618 -0.724 0.322
O -2.063 -0.636 0.313
H 0.373 1.221 -0.403
C 0.220 -1.175 0.533
H -2.541 1.659 -0.209
O 1.457 -0.493 0.294
H 0.140 -2.059 -0.095
N -0.594 1.017 -0.214
H -1.311 2.937 -0.501
H 0.135 -1.466 1.577
O 2.393 -2.419 0.930
N 2.594 -1.299 0.542
C -0.925 -0.240 0.192

**O=C(COc1ccccc1)NCc1ccncc1, C14H14N2O2**

Vibrational wavenumbers, cm⁻¹: 25, 40, 46, 58, 79, 90, 152, 188, 231, 271, 293, 336, 356, 381, 388, 420, 502, 510, 523, 548, 582, 614, 623, 650, 677, 688, 706, 760, 766, 797, 810, 837, 848, 868, 888, 907, 980, 981, 1000, 1003, 1009, 1014, 1019, 1039, 1048, 1092, 1094, 1100, 1109, 1113, 1171, 1200, 1236, 1237, 1241, 1248, 1276, 1287, 1306, 1331, 1361, 1372, 1378, 1386, 1446, 1485, 1489, 1496, 1530, 1531, 1558, 1612, 1638, 1648, 1650, 1752, 3072, 3080, 3132, 3140, 3167, 3171, 3184, 3186, 3193, 3202, 3203, 3208, 3214, 3611
Zero-point energy: 680.0 kJ/mol
Entropy at 298.15 K (vibrations below 60 cm^-1 counted as 60): 519.0 J/(mol K)
Rotational constants (GHz): 0.523, 0.468, 0.304

32
O=C(COc1ccccc1)NCc1ccncc1 C14H14N2O2
C -1.934 -1.610 2.209
H -1.618 3.647 0.293
H -0.343 3.014 1.343
C -0.577 -1.858 2.405
C 0.371 -1.534 -1.631
C 1.138 -2.473 -0.953
H -0.586 0.400 -3.270
C -1.022 2.768 0.527
H 0.679 1.110 1.356
H -2.664 -2.371 2.445
H -3.408 -0.178 1.554
H 0.718 1.559 -2.976
N -0.739 1.491 -1.516
C 0.905 -0.273 -1.874
H -1.548 1.009 -1.159
C -0.065 0.366 1.600
C 2.198 -0.022 -1.428
C 0.347 -0.869 2.100
C -2.360 -0.389 1.711
O -1.945 1.760 0.891
H -0.631 -1.787 -1.952
H 3.894 -0.859 -0.409
H -0.245 -2.813 2.786
H 2.651 0.948 -1.577
H 1.403 -1.056 2.230
C 0.077 0.814 -2.512
C 2.886 -1.032 -0.765
O 0.901 2.934 -0.884
N 2.379 -2.243 -0.518
H 0.737 -3.457 -0.745
C -1.424 0.599 1.407
C -0.178 2.405 -0.688

**O=C(CP(=O)(O)O)NCCl, C3H7ClNO4P**

Vibrational wavenumbers, cm⁻¹: 30, 48, 78, 92, 135, 186, 259, 272, 310, 363, 406, 419, 428, 496, 515, 603, 684, 723, 733, 794, 853, 883, 902, 975, 1026, 1041, 1105, 1162, 1175, 1216, 1274, 1319, 1352, 1365, 1443, 1482, 1563, 1728, 3069, 3128, 3134, 3205, 3504, 3649, 3845
Zero-point energy: 316.8 kJ/mol
Entropy at 298.15 K (vibrations below 60 cm^-1 counted as 60): 445.5 J/(mol K)
Rotational constants (GHz): 2.927, 0.395, 0.389

17
O=C(CP(=O)(O)O)NCCl C3H7ClNO4P
O -2.956 -1.106 -1.736
H -1.908 -0.197 1.311
H -2.592 1.468 -1.730
P -2.127 -0.389 -0.780
C 0.363 -0.178 0.386
H -0.442 -1.991 -0.363
H 1.894 1.325 1.730
O -0.109 0.080 1.484
O -1.908 1.151 -1.133
N 1.613 0.217 0.031
H 0.047 -0.879 -1.649
C 2.486 0.834 0.969
H 3.151 1.528 0.470
Cl 3.535 -0.359 1.808
C -0.409 -0.943 -0.663
O -2.634 -0.442 0.701
H 1.994 -0.118 -0.835

**O=C(CS)NCC(F)F, C4H7F2NOS**

Vibrational wavenumbers, cm⁻¹: 33, 50, 69, 92, 180, 248, 270, 304, 391, 448, 475, 529, 568, 622, 674, 769, 809, 868, 947, 1018, 1115, 1124, 1149, 1158, 1216, 1270, 1276, 1308, 1358, 1408, 1448, 1451, 1468, 1565, 1742, 2704, 3081, 3089, 3120, 3148, 3154, 3613
Zero-point energy: 307.0 kJ/mol
Entropy at 298.15 K (vibrations below 60 cm^-1 counted as 60): 421.2 J/(mol K)
Rotational constants (GHz): 2.492, 0.660, 0.564

16
O=C(CS)NCC(F)F C4H7F2NOS
H -0.800 0.629 -2.232
C -0.753 -0.681 2.083
H -0.043 -0.603 2.901
S -0.971 -2.406 1.579
N -0.587 -0.025 -0.271
H -1.724 -0.364 2.462
C -0.213 0.859 -1.345
F 1.493 -0.550 -2.129
H 1.915 0.923 -0.857
C -0.332 0.313 1.014
C 1.249 0.717 -1.692
O 0.169 1.378 1.333
H 0.325 -2.670 1.375
H -0.882 -0.967 -0.465
F 1.548 1.559 -2.712
H -0.395 1.887 -1.042